**Enthalpies of isomers (computed, isolated molecules, 298.15 K, ±0.2 kcal/mol)**

C12H13N:

isomer,relative enthalpy (kcal/mol)
C=C/C=C/[C@@H]1C[C@H]1c1ccncc1,0.0
C=C/C=C\[C@@H]1C[C@H]1c1ccncc1,0.2
C=C/C=C/[C@@H]1C[C@@H]1c1ccncc1,0.4
C=C/C=C\[C@@H]1C[C@@H]1c1ccncc1,1.7

C8H14N2O2S:

isomer,relative enthalpy (kcal/mol)
CC(=O)N[C@@H]1C[C@@H](/C=N/O)CCS1,0.0
CC(=O)N[C@@H]1C[C@@H](/C=N\O)CCS1,0.4
CC(=O)N[C@@H]1C[C@H](/C=N/O)CCS1,0.4
CC(=O)N[C@@H]1C[C@H](/C=N\O)CCS1,0.9

C8H15FSi:

isomer,relative enthalpy (kcal/mol)
C=C[C@@H](CF)C[C@H]([SiH3])C=C,0.0
C=C[C@@H](CF)C[C@@H]([SiH3])C=C,0.5